## Calculated isomers (isolated molecules, 298.15 K)

### C6H13N (±0.7 kJ/mol)

isomer: relative enthalpy (kJ/mol)
- CCC/C=C\CN: 6
- CCC/C=C/CN: 0

### C7H13NO2 (±0.8 kJ/mol)

- CO/C=C/N(C)CC(C)=O: 4
- CO/C=C\N(C)CC(C)=O: 0

### C12H18N4O2 (±3 kJ/mol)

- Nc1cncnc1C(=O)[C@@H]1CCNC[C@H]1CCO: 0
- CC(=O)/C(=C/CCc1nnon1)[C@@H]1CCCCN1: 271
- O=C(Nc1ncco1)[C@@H]1CCC[C@@H]2NCN[C@@H]2C1: 15